## Fish of single atoms of F and Li, Li4F10, calculated

Start (Å):
F (3.60, 0.83, -0.04); Li (2.08, 1.68, 0.01); F (0.26, 2.53, 0.06); Li (-1.29, 1.65, -0.03); F (-2.65, 0.45, 0.03); F (-4.08, -0.92, -0.03); F (-5.34, -1.89, -0.01); F (-5.36, -0.02, 0.02); F (-5.26, 1.87, 0.09); F (-4.15, 0.91, -0.05); Li (-1.23, -1.63, -0.04); Li (0.26, -2.56, -0.03); F (1.86, -1.68, -0.00); F (3.76, -0.78, -0.06)

Relaxed: Li4F7, F2 (fluorine) and F
Energy released: 461 kcal/mol, ±2%

Relaxed positions (Å):
F (2.59, -0.98, -0.52); Li (2.46, 0.60, 0.47); F (1.45, 1.94, 0.32); Li (-0.22, 2.01, 0.04); F (-1.58, 1.03, -0.21); F (-3.74, -0.91, -0.39); F (-4.05, -2.29, -0.42); F (-6.67, 0.23, -0.06); F (-5.24, 2.48, -0.24); F (-3.91, 1.99, -0.23); Li (-1.58, -0.68, -0.26); Li (1.17, -1.98, 0.18); F (-0.49, -1.97, -0.12); F (2.27, -1.04, 1.35)

Heated to 2200 K, 1.5 ps at each temperature: Li4F4, 2 F2 (fluorine) and 2 F

* * *

## Spiral of single atoms of C, C29

Start (Å):
C (-0.54, 0.83, -0.00); C (-1.58, -0.14, -0.03); C (-1.33, -1.55, -0.03); C (0.19, -2.35, -0.08); C (1.63, -1.99, -0.04); C (2.87, -0.90, 0.05); C (3.04, 0.64, 0.05); C (2.55, 2.17, 0.06); C (1.61, 3.25, 0.03); C (0.04, 3.87, -0.04); C (-1.53, 3.67, 0.08); C (-2.90, 3.16, -0.02); C (-4.00, 1.84, -0.03); C (-4.54, 0.27, 0.03); C (-4.63, -1.21, 0.09); C (-4.14, -2.79, 0.10); C (-3.05, -4.07, 0.02); C (-1.82, -4.81, -0.05); C (-0.19, -5.38, 0.12); C (1.34, -5.38, -0.12); C (2.95, -4.83, 0.16); C (4.17, -3.99, 0.10); C (5.34, -2.85, -0.00); C (5.89, -1.24, -0.09); C (6.11, 0.23, -0.02); C (6.11, 1.78, 0.09); C (5.49, 3.26, 0.14); C (4.55, 4.73, -0.01); C (3.50, 5.82, -0.08)

Relaxed: C29
Energy released: 5666 kJ/mol, ±2%

Relaxed positions (Å):
C 3.73 -1.59 -0.76
C 3.71 -0.41 -1.05
C 3.53 0.91 -1.32
C 3.19 2.07 -1.48
C 2.60 3.29 -1.55
C 1.87 4.27 -1.52
C 0.86 5.15 -1.35
C -0.20 5.71 -1.07
C -1.45 5.98 -0.64
C -2.57 5.86 -0.16
C -3.67 5.34 0.43
C -4.44 4.54 0.95
C -4.93 3.39 1.46
C -5.04 2.22 1.81
C -4.77 0.92 2.05
C -4.24 -0.18 2.12
C -3.38 -1.23 2.04
C -2.44 -1.98 1.85
C -1.27 -2.59 1.53
C -0.16 -2.94 1.17
C 1.10 -3.12 0.70
C 2.23 -3.15 0.24
C 3.50 -2.92 -0.33
C 4.43 -3.90 -0.47
C 5.27 -4.82 -0.59
C 6.14 -5.77 -0.71
C 6.99 -6.71 -0.83
C 7.85 -7.67 -0.96
C 8.71 -8.62 -1.08